Computed bond dissociation enthalpies (gas phase, 298.15 K, ±1.9 kJ/mol)

CSc1cnccc1O:

bond: radicals formed | bond dissociation enthalpy (kJ/mol)
C-O: CSc1[c]ccnc1 + [OH] | 483
C-H: CSc1cnc[c]c1O + [H] | 481
C-H: CSc1cn[c]cc1O + [H] | 451
C-H: CSc1[c]nccc1O + [H] | 451
C-H: [CH2]Sc1cnccc1O + [H] | 400
O-H: CSc1cnccc1[O] + [H] | 381
C-S: C[S] + Oc1[c]cncc1 | 378
C-S: [CH3] + Oc1ccncc1[S] | 269

CC#CC(C)(N)O:

C-C: [CH3] + [C]#CC(C)(N)O | 527
C-C: [C]#CC + C[C](N)O | 489
O-H: CC#CC(C)(N)[O] + [H] | 444
C-H: [CH2]C(N)(O)C#CC + [H] | 435
N-H: CC#CC(C)([NH])O + [H] | 429
C-H: [CH2]C#CC(C)(N)O + [H] | 382
C-O: CC#C[C](C)N + [OH] | 345
C-C: CC#C[C](N)O + [CH3] | 319
C-N: CC#C[C](C)O + [NH2] | 316

N#CN1CCC(Br)C1:

C-N: [C]#N + BrC1CC[N]C1 | 448
C-H: N#CN1CC[C](Br)C1 + [H] | 408
C-H: N#CN1C[CH]C(Br)C1 + [H] | 403
C-H: N#CN1[CH]CC(Br)C1 + [H] | 394
C-H: N#CN1[CH]C(Br)CC1 + [H] | 369
C-Br: N#CN1C[CH]CC1 + [Br] | 286